Computed conformers (gas phase, atoms numbered as in the SMILES, hydrogens last, ±0.1 kcal/mol)

C#CCC[C@H](Br)[N+](=O)[O-]

{"conformer": "1", "shape": "C2-C3-C4-C5 60°; C3-C4-C5-Br6 -179°; C4-C5-N7-O8 -138°", "relative_energy_kcal_per_mol": 0.00}
{"conformer": "2", "shape": "C2-C3-C4-C5 -58°; C3-C4-C5-Br6 -67°; C4-C5-N7-O8 -136°", "relative_energy_kcal_per_mol": 0.19}
{"conformer": "3", "shape": "C2-C3-C4-C5 177°; C3-C4-C5-Br6 180°; C4-C5-N7-O8 -129°", "relative_energy_kcal_per_mol": 1.04}
{"conformer": "4", "shape": "C2-C3-C4-C5 -178°; C3-C4-C5-Br6 -68°; C4-C5-N7-O8 -129°", "relative_energy_kcal_per_mol": 1.49}
{"conformer": "5", "shape": "C2-C3-C4-C5 -179°; C3-C4-C5-Br6 62°; C4-C5-N7-O8 96°", "relative_energy_kcal_per_mol": 1.53}

C#CC[C@H]1C=C1c1ccc(Cl)cc1

{"conformer": "1", "shape": "C2-C3-C4-C5 -152°; C5-C6-C7-C8 -4°", "relative_energy_kcal_per_mol": 0.00}
{"conformer": "2", "shape": "C2-C3-C4-C5 87°; C5-C6-C7-C8 1°", "relative_energy_kcal_per_mol": 0.92}

C/N=N/Cc1cccs1

{"conformer": "1", "shape": "N2-N3-C4-C5 -113°; N3-C4-C5-C6 -103°", "relative_energy_kcal_per_mol": 0.00}
{"conformer": "2", "shape": "N2-N3-C4-C5 -109°; N3-C4-C5-C6 -107°", "relative_energy_kcal_per_mol": 0.01}
{"conformer": "3", "shape": "N2-N3-C4-C5 128°; N3-C4-C5-C6 33°", "relative_energy_kcal_per_mol": 0.94}

C=Cc1ccnc(C(C)(C)C)n1

{"conformer": "1", "shape": "C1-C2-C3-C4 180°; N6-C7-C8-C9 -86°", "relative_energy_kcal_per_mol": 0.00}
{"conformer": "2", "shape": "C1-C2-C3-C4 3°; N6-C7-C8-C9 -123°", "relative_energy_kcal_per_mol": 0.47}

O=C(/C=C\[C@H](O)B(O)O)C(F)(F)F

{"conformer": "1", "shape": "O1-C2-C3-C4 -20°; C3-C4-C5-O6 -151°; C4-C5-O6-H17 -117°; C4-C5-B7-O8 107°; C5-B7-O8-H18 178°; hydrogen bond O6-H···O8 2.13 Å; hydrogen bond O9-H···O1 1.88 Å", "relative_energy_kcal_per_mol": 0.00}
{"conformer": "2", "shape": "O1-C2-C3-C4 -21°; C3-C4-C5-O6 -154°; C4-C5-O6-H17 68°; C4-C5-B7-O8 -71°; C5-B7-O8-H18 -5°; hydrogen bond O8-H···O1 1.96 Å; hydrogen bond O9-H···O6 2.13 Å", "relative_energy_kcal_per_mol": 1.48}
{"conformer": "3", "shape": "O1-C2-C3-C4 -1°; C3-C4-C5-O6 -156°; C4-C5-O6-H17 74°; C4-C5-B7-O8 133°; C5-B7-O8-H18 -2°; hydrogen bond O8-H···O6 2.11 Å", "relative_energy_kcal_per_mol": 2.51}
{"conformer": "4", "shape": "O1-C2-C3-C4 -18°; C3-C4-C5-O6 -155°; C4-C5-O6-H17 160°; C4-C5-B7-O8 -78°; C5-B7-O8-H18 -1°; hydrogen bond O8-H···O1 1.94 Å; hydrogen bond O9-H···O6 2.22 Å", "relative_energy_kcal_per_mol": 2.61}
{"conformer": "5", "shape": "O1-C2-C3-C4 0°; C3-C4-C5-O6 -170°; C4-C5-O6-H17 -76°; C4-C5-B7-O8 -178°; C5-B7-O8-H18 1°", "relative_energy_kcal_per_mol": 5.58}

F[C@H]1SCN[C@H]2CC[C@H](/N=N/c3ccccn3)CO[C@@H]12

{"conformer": "1", "shape": "C8-C9-N10-N11 124°; N10-N11-C12-C13 29°; F1 on C2 axial; C7 on C6 axial; O19 on C20 equatorial", "relative_energy_kcal_per_mol": 0.00}
{"conformer": "2", "shape": "C8-C9-N10-N11 118°; N10-N11-C12-C13 -27°; F1 on C2 axial; C7 on C6 axial; O19 on C20 equatorial", "relative_energy_kcal_per_mol": 0.01}
{"conformer": "3", "shape": "C8-C9-N10-N11 107°; N10-N11-C12-C13 -23°; F1 on C2 axial; C7 on C6 axial; O19 on C20 equatorial", "relative_energy_kcal_per_mol": 1.29}
{"conformer": "4", "shape": "C8-C9-N10-N11 -2°; N10-N11-C12-C13 -144°; F1 on C2 axial; C7 on C6 axial; O19 on C20 equatorial", "relative_energy_kcal_per_mol": 2.47}
{"conformer": "5", "shape": "C8-C9-N10-N11 121°; N10-N11-C12-C13 -27°; F1 on C2 axial; C7 on C6 axial; O19 on C20 equatorial", "relative_energy_kcal_per_mol": 2.69}